**Calculated reaction thermochemistry (isolated molecules, 298.15 K, ±3 kJ/mol)**

{"reaction": "CC(=O)OC1CC(=O)OC1=O + ClCl = CC(=O)OC1C(=O)OC(=O)C1Cl + Cl", "type": "chlorination of a saturated carbon", "heat_of_reaction_kj_per_mol": -97, "gibbs_energy_of_reaction_kj_per_mol": -94}
{"reaction": "CC(C)C1CC(=O)OC1=O + ClCl = CC(C)(Cl)C1CC(=O)OC1=O + Cl", "type": "chlorination of a saturated carbon", "heat_of_reaction_kj_per_mol": -133, "gibbs_energy_of_reaction_kj_per_mol": -128}
{"reaction": "CC1CC(=O)OC1=O + ClCl = O=C1CC(CCl)C(=O)O1 + Cl", "type": "chlorination of a saturated carbon", "heat_of_reaction_kj_per_mol": -113, "gibbs_energy_of_reaction_kj_per_mol": -110}